## Reaction enthalpies from bond strengths, computed (isolated molecules, 298.15 K, bond dissociation enthalpies in kcal/mol, ±0.5 kcal/mol)

OCC1CCN1 + BrBr -> BrC1CCN1 + OCBr; broken C-C in OCC1CCN1 87.1, Br-Br in BrBr 46.0; formed C-Br in BrC1CCN1 71.4, C-Br in OCBr 68.7; ΔH 133.1 - 140.1 = -7.0 kcal/mol